# Weakest bonds of unstable molecules (calculated, isolated molecules, 298.15 K, ±2 kJ/mol)

| molecule | weakest bond | bond dissociation enthalpy (kJ/mol) |
| --- | --- | --- |
| CC(=O)C1CN([N+](=O)[O-])CCO1 | N-N | 197 |
| CC(OO)c1ccc(F)cc1 | O-O | 192 |